# Conformers, computed (isolated molecules, atoms numbered as in the SMILES, hydrogens last, machine-learned potential, ±0.4 kJ/mol)

## CCCn1ncnc1CC(=O)C/N=C\n1ccc2cnccc21

conformer,shape,energy above the lowest (kJ/mol)
1,C1-C2-C3-N4 -177°; C2-C3-N4-N5 76°; N7-C8-C9-C10 96°; C8-C9-C10-O11 100°; C9-C10-C12-N13 174°,0.0
2,C1-C2-C3-N4 -63°; C2-C3-N4-N5 -69°; N7-C8-C9-C10 -108°; C8-C9-C10-O11 -18°; C9-C10-C12-N13 32°,11.6
3,C1-C2-C3-N4 -61°; C2-C3-N4-N5 -63°; N7-C8-C9-C10 -109°; C8-C9-C10-O11 -16°; C9-C10-C12-N13 22°,12.1
4,C1-C2-C3-N4 62°; C2-C3-N4-N5 -94°; N7-C8-C9-C10 -90°; C8-C9-C10-O11 -97°; C9-C10-C12-N13 54°,13.6

## CN(/C=C/c1ccc(C(F)(F)F)cc1)CF

conformer,shape,energy above the lowest (kJ/mol)
1,C1-N2-C3-C4 9°; C3-C4-C5-C6 -164°; C7-C8-C9-F10 168°; C1-N2-C15-F16 72°,0.0
2,C1-N2-C3-C4 144°; C3-C4-C5-C6 157°; C7-C8-C9-F10 86°; C1-N2-C15-F16 -75°,5.0
3,C1-N2-C3-C4 -144°; C3-C4-C5-C6 24°; C7-C8-C9-F10 -28°; C1-N2-C15-F16 -60°,20.8

## N#CC[C@H](O)C(=O)COc1ccccc1

conformer,shape,energy above the lowest (kJ/mol)
1,C2-C3-C4-O5 71°; C3-C4-O5-H19 -121°; C3-C4-C6-O7 123°; C4-C6-C8-O9 -27°; C6-C8-O9-C10 -73°; hydrogen bond O5-H···O7 2.00 Å,0.0
2,C2-C3-C4-O5 -171°; C3-C4-O5-H19 -102°; C3-C4-C6-O7 96°; C4-C6-C8-O9 176°; C6-C8-O9-C10 -71°; hydrogen bond O5-H···O7 2.03 Å,10.7
3,C2-C3-C4-O5 -166°; C3-C4-O5-H19 -127°; C3-C4-C6-O7 122°; C4-C6-C8-O9 -168°; C6-C8-O9-C10 -179°; hydrogen bond O5-H···O7 1.96 Å,11.9
4,C2-C3-C4-O5 54°; C3-C4-O5-H19 -70°; C3-C4-C6-O7 -64°; C4-C6-C8-O9 -52°; C6-C8-O9-C10 -176°,12.5
5,C2-C3-C4-O5 -169°; C3-C4-O5-H19 172°; C3-C4-C6-O7 1°; C4-C6-C8-O9 4°; C6-C8-O9-C10 177°,12.8

## N[C@](Cl)(O[C@](F)([C@H]1CCSC1)S(N)(=O)=O)c1cnccn1

conformer,shape,energy above the lowest (kJ/mol)
1,H22-N1-C2-Cl3 -76°; N1-C2-O4-C5 -53°; C2-O4-C5-F6 -42°; O4-C5-C7-C8 167°; O4-C5-S12-N13 -95°; hydrogen bond N13-H···N1 2.10 Å,0.0
2,H22-N1-C2-Cl3 46°; N1-C2-O4-C5 31°; C2-O4-C5-F6 -58°; O4-C5-C7-C8 -52°; O4-C5-S12-N13 179°; hydrogen bond N1-H···O15 2.06 Å,10.0
3,H22-N1-C2-Cl3 -140°; N1-C2-O4-C5 -73°; C2-O4-C5-F6 -53°; O4-C5-C7-C8 -58°; O4-C5-S12-N13 40°; hydrogen bond N1-H···N21 2.18 Å; hydrogen bond N13-H···N1 2.16 Å,15.5
4,H22-N1-C2-Cl3 -128°; N1-C2-O4-C5 -80°; C2-O4-C5-F6 -63°; O4-C5-C7-C8 49°; O4-C5-S12-N13 47°; hydrogen bond N1-H···N21 2.12 Å; hydrogen bond N13-H···N1 2.07 Å,15.7
5,H22-N1-C2-Cl3 180°; N1-C2-O4-C5 -59°; C2-O4-C5-F6 -40°; O4-C5-C7-C8 -56°; O4-C5-S12-N13 154°; hydrogen bond N1-H···O15 2.13 Å,20.5

## N[C@](Cl)(O[C@@](F)([C@H]1CCSC1)S(N)(=O)=O)c1cnccn1

conformer,shape,energy above the lowest (kJ/mol)
1,H22-N1-C2-Cl3 -79°; N1-C2-O4-C5 12°; C2-O4-C5-F6 -177°; O4-C5-C7-C8 -161°; O4-C5-S12-N13 47°; hydrogen bond N1-H···O14 2.03 Å,0.0
2,H22-N1-C2-Cl3 -73°; N1-C2-O4-C5 35°; C2-O4-C5-F6 15°; O4-C5-C7-C8 177°; O4-C5-S12-N13 40°; hydrogen bond N13-H···N21 2.10 Å,14.3
3,H22-N1-C2-Cl3 43°; N1-C2-O4-C5 -3°; C2-O4-C5-F6 56°; O4-C5-C7-C8 68°; O4-C5-S12-N13 104°,20.0
4,H22-N1-C2-Cl3 -74°; N1-C2-O4-C5 12°; C2-O4-C5-F6 -177°; O4-C5-C7-C8 -163°; O4-C5-S12-N13 47°; hydrogen bond N1-H···O14 1.98 Å,22.7
5,H22-N1-C2-Cl3 -172°; N1-C2-O4-C5 46°; C2-O4-C5-F6 40°; O4-C5-C7-C8 -164°; O4-C5-S12-N13 102°; hydrogen bond N1-H···O15 2.22 Å; hydrogen bond N13-H···N1 2.19 Å,29.3

## N[C@](Cl)(O[C@@](F)([C@@H]1CCSC1)S(N)(=O)=O)c1cnccn1

conformer,shape,energy above the lowest (kJ/mol)
1,H22-N1-C2-Cl3 -63°; N1-C2-O4-C5 52°; C2-O4-C5-F6 47°; O4-C5-C7-C8 58°; O4-C5-S12-N13 92°; hydrogen bond N1-H···O15 2.26 Å; hydrogen bond N13-H···N1 2.09 Å,0.0
2,H22-N1-C2-Cl3 -75°; N1-C2-O4-C5 45°; C2-O4-C5-F6 35°; O4-C5-C7-C8 52°; O4-C5-S12-N13 -12°; hydrogen bond N13-H···N1 2.23 Å,2.4
3,H22-N1-C2-Cl3 -88°; N1-C2-O4-C5 -54°; C2-O4-C5-F6 -40°; O4-C5-C7-C8 173°; O4-C5-S12-N13 -55°; hydrogen bond N1-H···N21 2.12 Å,11.8
4,H22-N1-C2-Cl3 32°; N1-C2-O4-C5 72°; C2-O4-C5-F6 63°; O4-C5-C7-C8 -47°; O4-C5-S12-N13 -49°; hydrogen bond N1-H···O14 2.11 Å; hydrogen bond N1-H···N21 2.09 Å; hydrogen bond N13-H···N1 2.17 Å,15.4
5,H22-N1-C2-Cl3 -170°; N1-C2-O4-C5 -156°; C2-O4-C5-F6 43°; O4-C5-C7-C8 56°; O4-C5-S12-N13 -43°,26.3